## Conformers, calculated (isolated molecules, atoms numbered as in the SMILES, hydrogens last, machine-learned potential, ±0.1 kcal/mol)

### C#CC/C=C\C=C\COC

conformer: shape, relative energy (kcal/mol)
1: C2-C3-C4-C5 -127°; C4-C5-C6-C7 180°; C6-C7-C8-O9 -1°; C7-C8-O9-C10 180°, 0.00
2: C2-C3-C4-C5 122°; C4-C5-C6-C7 -180°; C6-C7-C8-O9 1°; C7-C8-O9-C10 -179°, 0.01
3: C2-C3-C4-C5 -118°; C4-C5-C6-C7 -179°; C6-C7-C8-O9 122°; C7-C8-O9-C10 -69°, 0.17
4: C2-C3-C4-C5 119°; C4-C5-C6-C7 180°; C6-C7-C8-O9 123°; C7-C8-O9-C10 -69°, 0.20
5: C2-C3-C4-C5 120°; C4-C5-C6-C7 -180°; C6-C7-C8-O9 126°; C7-C8-O9-C10 177°, 0.48

### C#CC/C=C/C=C/Cl

1: C2-C3-C4-C5 0°; C4-C5-C6-C7 180°, 0.00
2: C2-C3-C4-C5 123°; C4-C5-C6-C7 -180°, 0.78
3: C2-C3-C4-C5 1°; C4-C5-C6-C7 39°, 2.97
4: C2-C3-C4-C5 121°; C4-C5-C6-C7 37°, 3.57
5: C2-C3-C4-C5 -124°; C4-C5-C6-C7 38°, 3.65